Effects of one substituent (calculated, gas phase, 298.15 K, machine-learned potential, ±0.6 kcal/mol):

Deprotonation enthalpy

| substituent | molecule | product | deprotonation enthalpy (kcal/mol) |
| --- | --- | --- | --- |
| chloromethyl | C=CC(OC(=O)CCCl)S(C)(=O)=O | C=C[C-](OC(=O)CCCl)S(C)(=O)=O | 347.8 |
| silyl | C=CC(OC(=O)C[SiH3])S(C)(=O)=O | C=C[C-](OC(=O)C[SiH3])S(C)(=O)=O | 350.3 |
| H | C=CC(OC(C)=O)S(C)(=O)=O | C=C[C-](OC(C)=O)S(C)(=O)=O | 347.8 |
| 2-thienyl | C=CC(OC(=O)Cc1cccs1)S(C)(=O)=O | C=C[C-](OC(=O)Cc1cccs1)S(C)(=O)=O | 350.4 |
| carboxy | C=CC(OC(=O)CC(=O)O)S(C)(=O)=O | C=C[C-](OC(=O)CC(=O)O)S(C)(=O)=O | 342.0 |
| formyl | C=CC(OC(=O)CC=O)S(C)(=O)=O | C=C[C-](OC(=O)CC=O)S(C)(=O)=O | 347.4 |

Proton affinity

| substituent | molecule | product | proton affinity (kcal/mol) |
| --- | --- | --- | --- |
| methoxycarbonyl | COC(=O)CNC(=O)CO[N+](=O)[O-] | COC(=O)CNC(=[OH+])CO[N+](=O)[O-] | 209.6 |
| ethyl | CCCNC(=O)CO[N+](=O)[O-] | CCCNC(=[OH+])CO[N+](=O)[O-] | 205.7 |
| bromo | O=C(CO[N+](=O)[O-])NCBr | O=[N+]([O-])OCC(=[OH+])NCBr | 197.6 |
| phenyl | O=C(CO[N+](=O)[O-])NCc1ccccc1 | O=[N+]([O-])OCC(=[OH+])NCc1ccccc1 | 209.5 |
| H | CNC(=O)CO[N+](=O)[O-] | CNC(=[OH+])CO[N+](=O)[O-] | 203.5 |
| carboxy | O=C(O)CNC(=O)CO[N+](=O)[O-] | O=C(O)CNC(=[OH+])CO[N+](=O)[O-] | 206.0 |
| amino | NCNC(=O)CO[N+](=O)[O-] | NCNC(=[OH+])CO[N+](=O)[O-] | 212.1 |